Conformers (calculated, isolated molecules, atoms numbered as in the SMILES, hydrogens last, ±0.1 kcal/mol):

[N-]=[N+]=NC(=O)/C=C/CC=O

conformer	shape	energy above the lowest (kcal/mol)
1	N2-N3-C4-O5 0°; N3-C4-C6-C7 -2°; C6-C7-C8-C9 127°; C7-C8-C9-O10 1°	0.00
2	N2-N3-C4-O5 0°; N3-C4-C6-C7 -177°; C6-C7-C8-C9 -127°; C7-C8-C9-O10 -2°	0.11
3	N2-N3-C4-O5 0°; N3-C4-C6-C7 -180°; C6-C7-C8-C9 120°; C7-C8-C9-O10 -130°	0.36
4	N2-N3-C4-O5 0°; N3-C4-C6-C7 -1°; C6-C7-C8-C9 -108°; C7-C8-C9-O10 -116°	0.49
5	N2-N3-C4-O5 0°; N3-C4-C6-C7 -180°; C6-C7-C8-C9 2°; C7-C8-C9-O10 -1°	1.07

[N-]=[N+]=NC(=O)/C=C\CC=O

conformer	shape	energy above the lowest (kcal/mol)
1	N2-N3-C4-O5 0°; N3-C4-C6-C7 -171°; C6-C7-C8-C9 -83°; C7-C8-C9-O10 -120°	0.00
2	N2-N3-C4-O5 1°; N3-C4-C6-C7 -180°; C6-C7-C8-C9 -75°; C7-C8-C9-O10 -4°	0.21
3	N2-N3-C4-O5 0°; N3-C4-C6-C7 -2°; C6-C7-C8-C9 -179°; C7-C8-C9-O10 0°	1.45

O[C@H](/C=C\F)c1ccco1

conformer	shape	energy above the lowest (kcal/mol)
1	H11-O1-C2-C3 171°; O1-C2-C3-C4 132°; O1-C2-C6-C7 124°	0.00
2	H11-O1-C2-C3 71°; O1-C2-C3-C4 117°; O1-C2-C6-C7 -116°	0.35
3	H11-O1-C2-C3 -55°; O1-C2-C3-C4 121°; O1-C2-C6-C7 8°	0.51
4	H11-O1-C2-C3 55°; O1-C2-C3-C4 -36°; O1-C2-C6-C7 -111°	1.45

C=C[C@]1(OCc2cncnn2)CC[C@H](C(=O)O)[C@H](CN)C1

conformer	shape	energy above the lowest (kcal/mol)
1	C1-C2-C3-O4 30°; C2-C3-O4-C5 84°; C3-O4-C5-C6 -69°; O4-C5-C6-C7 -74°; C13-C14-C15-O16 -96°; C2 on C3 equatorial; O4 on C3 axial; C15 on C14 axial; C19 on C18 equatorial	0.00
2	C1-C2-C3-O4 114°; C2-C3-O4-C5 -67°; C3-O4-C5-C6 171°; O4-C5-C6-C7 0°; C13-C14-C15-O16 -14°; C2 on C3 axial; O4 on C3 equatorial; C15 on C14 equatorial; C19 on C18 axial	0.55
3	C1-C2-C3-O4 111°; C2-C3-O4-C5 -68°; C3-O4-C5-C6 169°; O4-C5-C6-C7 1°; C13-C14-C15-O16 -27°; C2 on C3 axial; O4 on C3 equatorial; C15 on C14 equatorial; C19 on C18 axial	0.76
4	C1-C2-C3-O4 -30°; C2-C3-O4-C5 -67°; C3-O4-C5-C6 -95°; O4-C5-C6-C7 -42°; C13-C14-C15-O16 -9°; C2 on C3 axial; O4 on C3 equatorial; C15 on C14 equatorial; C19 on C18 axial	1.43
5	C1-C2-C3-O4 21°; C2-C3-O4-C5 70°; C3-O4-C5-C6 -165°; O4-C5-C6-C7 -4°; C13-C14-C15-O16 -34°; C2 on C3 axial; O4 on C3 equatorial; C15 on C14 equatorial; C19 on C18 axial	2.49